## Calculated bond lengths and angles (gas phase, atoms numbered as in the SMILES, hydrogens last)

### C=C(C)C(=N)Cc1ccccc1

bond	length (Å)
C1=C2	1.340
C2-C3	1.499
C2-C4	1.483
C4=N5	1.278
C4-C6	1.523
C6-C7	1.500
C7:C8	1.395
C8:C9	1.391
C9:C10	1.391
C10:C11	1.391
C11:C12	1.391
C12:C7	1.395
C1-H13	1.081
C1-H14	1.080
C3-H15	1.088
C3-H16	1.088
C3-H17	1.089
N5-H18	1.020
C6-H19	1.092
C6-H20	1.092
C8-H21	1.083
C9-H22	1.081
C10-H23	1.081
C11-H24	1.081
C12-H25	1.083

angle	value (degrees)
C1-C2-C3	121.8
C1-C2-C4	121.5
C3-C2-C4	116.7
C2-C4-N5	117.6
C2-C4-C6	117.9
N5-C4-C6	124.5
C4-C6-C7	113.9
C6-C7-C8	120.6
C6-C7-C12	120.7
C8-C7-C12	118.7
C7-C8-C9	120.8
C8-C9-C10	120.1
C9-C10-C11	119.7
C10-C11-C12	120.1

### N#C[C@](O)(CCO)Cc1ccncc1

bond	length (Å)
N1#C2	1.157
C2-C3	1.488
C3-O4	1.409
C3-C5	1.534
C5-C6	1.514
C6-O7	1.430
C3-C8	1.538
C8-C9	1.502
C9:C10	1.391
C10:C11	1.390
C11:N12	1.334
N12:C13	1.337
C13:C14	1.389
C14:C9	1.393
O4-H15	0.967
C5-H16	1.092
C5-H17	1.090
C6-H18	1.092
C6-H19	1.091
O7-H20	0.958
C8-H21	1.090
C8-H22	1.090
C10-H23	1.082
C11-H24	1.082
C13-H25	1.082
C14-H26	1.080

angle	value (degrees)
N1-C2-C3	178.2
C2-C3-O4	109.7
C2-C3-C5	108.7
C2-C3-C8	107.4
O4-C3-C5	111.7
O4-C3-C8	107.1
C5-C3-C8	112.1
C3-C5-C6	114.0
C5-C6-O7	108.0
C3-C8-C9	113.2
C8-C9-C10	121.1
C8-C9-C14	121.7
C10-C9-C14	117.2
C9-C10-C11	119.4

### O=C(O)CC1C=COC=C1

bond	length (Å)
O1=C2	1.204
C2-O3	1.349
C2-C4	1.503
C4-C5	1.531
C5-C6	1.501
C6=C7	1.331
C7-O8	1.366
O8-C9	1.369
C9=C10	1.331
C10-C5	1.502
O3-H11	0.966
C4-H12	1.090
C4-H13	1.093
C5-H14	1.094
C6-H15	1.081
C7-H16	1.078
C9-H17	1.078
C10-H18	1.080

angle	value (degrees)
O1-C2-O3	122.5
O1-C2-C4	126.0
O3-C2-C4	111.6
C2-C4-C5	112.9
C4-C5-C6	110.5
C4-C5-C10	111.8
C6-C5-C10	108.5
C5-C6-C7	123.1
C6-C7-O8	125.0
C7-O8-C9	115.2
O8-C9-C10	125.2
C9-C10-C5	122.8